Reaction thermochemistry (computed, isolated molecules, 298.15 K, from a machine-learned potential, ±3 kJ/mol)

reaction	type	heat of reaction (kJ/mol)	ΔG (kJ/mol)
N#CCOC(=S)C[N+](=O)[O-] + C (methane) → C#N (hydrogen cyanide) + CCOC(=S)C[N+](=O)[O-]	exchange of groups with methane	0.4	-2.0